**Isomers (calculated, gas phase, 298.15 K, ±1.4 kJ/mol)**

C7H16NO4P

| isomer | relative enthalpy (kJ/mol) |
| --- | --- |
| COP(=O)(OC)O/C=C/CN(C)C | 1.1 |
| COP(=O)(OC)O/C=C\CN(C)C | 0.0 |

C7H16O2Si

| isomer | relative enthalpy (kJ/mol) |
| --- | --- |
| COC(=O)[SiH2]CC(C)(C)C | 51.9 |
| C[Si](C)(C)[C@@H]1CCOCO1 | 35.3 |
| C[Si](C)(C)[C@@H]1OCC[C@@H]1O | 22.6 |
| CC(=O)[SiH2]OCC(C)(C)C | 0.0 |